# Calculated effects of one substituent (isolated molecules, 298.15 K, from a machine-learned potential, ±2 kJ/mol)

## Bond dissociation enthalpy

{"substituent": "carbamoyl", "molecule": "NC(=O)CNC(=O)CC1CC1", "product": "NC(=O)CNC(=O)[CH]C1CC1 + [H]", "bond_dissociation_enthalpy_kj_per_mol": 378.1}
{"substituent": "fluoro", "molecule": "O=C(CC1CC1)NCF", "product": "O=C([CH]C1CC1)NCF + [H]", "bond_dissociation_enthalpy_kj_per_mol": 378.3}
{"substituent": "acetyl", "molecule": "CC(=O)CNC(=O)CC1CC1", "product": "CC(=O)CNC(=O)[CH]C1CC1 + [H]", "bond_dissociation_enthalpy_kj_per_mol": 379.3}
{"substituent": "nitro", "molecule": "O=C(CC1CC1)NC[N+](=O)[O-]", "product": "O=C([CH]C1CC1)NC[N+](=O)[O-] + [H]", "bond_dissociation_enthalpy_kj_per_mol": 381.7}
{"substituent": "benzyl", "molecule": "O=C(CC1CC1)NCCc1ccccc1", "product": "O=C([CH]C1CC1)NCCc1ccccc1 + [H]", "bond_dissociation_enthalpy_kj_per_mol": 382.1}
{"substituent": "H", "molecule": "CNC(=O)CC1CC1", "product": "CNC(=O)[CH]C1CC1 + [H]", "bond_dissociation_enthalpy_kj_per_mol": 383.0}
{"substituent": "4-aminophenyl", "molecule": "Nc1ccc(CNC(=O)CC2CC2)cc1", "product": "Nc1ccc(CNC(=O)[CH]C2CC2)cc1 + [H]", "bond_dissociation_enthalpy_kj_per_mol": 383.4}
{"substituent": "2-furyl", "molecule": "O=C(CC1CC1)NCc1ccco1", "product": "O=C([CH]C1CC1)NCc1ccco1 + [H]", "bond_dissociation_enthalpy_kj_per_mol": 386.8}

{"substituent": "4-aminophenyl", "molecule": "Nc1ccc(C2COC(=O)C2)cc1", "product": "Nc1ccc([C]2COC(=O)C2)cc1 + [H]", "bond_dissociation_enthalpy_kj_per_mol": 353.5}
{"substituent": "phenyl", "molecule": "O=C1CC(c2ccccc2)CO1", "product": "O=C1C[C](c2ccccc2)CO1 + [H]", "bond_dissociation_enthalpy_kj_per_mol": 358.2}
{"substituent": "formyl", "molecule": "O=CC1COC(=O)C1", "product": "O=C[C]1COC(=O)C1 + [H]", "bond_dissociation_enthalpy_kj_per_mol": 369.2}
{"substituent": "dimethylamino", "molecule": "CN(C)C1COC(=O)C1", "product": "CN(C)[C]1COC(=O)C1 + [H]", "bond_dissociation_enthalpy_kj_per_mol": 382.9}
{"substituent": "mercapto", "molecule": "O=C1CC(S)CO1", "product": "O=C1C[C](S)CO1 + [H]", "bond_dissociation_enthalpy_kj_per_mol": 389.5}
{"substituent": "cyclopropyl", "molecule": "O=C1CC(C2CC2)CO1", "product": "O=C1C[C](C2CC2)CO1 + [H]", "bond_dissociation_enthalpy_kj_per_mol": 399.3}
{"substituent": "methoxy", "molecule": "COC1COC(=O)C1", "product": "CO[C]1COC(=O)C1 + [H]", "bond_dissociation_enthalpy_kj_per_mol": 400.8}
{"substituent": "allyl", "molecule": "C=CCC1COC(=O)C1", "product": "C=CC[C]1COC(=O)C1 + [H]", "bond_dissociation_enthalpy_kj_per_mol": 408.3}

## Proton affinity

{"substituent": "nitro", "molecule": "O=[N+]([O-])N1CCOC(C(F)(F)F)C1", "product": "O=[N+]([O-])[NH+]1CCOC(C(F)(F)F)C1", "proton_affinity_kj_per_mol": 782.5}
{"substituent": "chloro", "molecule": "FC(F)(F)C1CN(Cl)CCO1", "product": "FC(F)(F)C1C[NH+](Cl)CCO1", "proton_affinity_kj_per_mol": 842.9}
{"substituent": "bromo", "molecule": "FC(F)(F)C1CN(Br)CCO1", "product": "FC(F)(F)C1C[NH+](Br)CCO1", "proton_affinity_kj_per_mol": 852.2}
{"substituent": "methylthio", "molecule": "CSN1CCOC(C(F)(F)F)C1", "product": "CS[NH+]1CCOC(C(F)(F)F)C1", "proton_affinity_kj_per_mol": 877.9}
{"substituent": "acetoxy", "molecule": "CC(=O)ON1CCOC(C(F)(F)F)C1", "product": "CC(=O)O[NH+]1CCOC(C(F)(F)F)C1", "proton_affinity_kj_per_mol": 898.3}
{"substituent": "phenyl", "molecule": "FC(F)(F)C1CN(c2ccccc2)CCO1", "product": "FC(F)(F)C1C[NH+](c2ccccc2)CCO1", "proton_affinity_kj_per_mol": 917.7}
{"substituent": "ethyl", "molecule": "CCN1CCOC(C(F)(F)F)C1", "product": "CC[NH+]1CCOC(C(F)(F)F)C1", "proton_affinity_kj_per_mol": 929.0}
{"substituent": "benzyl", "molecule": "FC(F)(F)C1CN(Cc2ccccc2)CCO1", "product": "FC(F)(F)C1C[NH+](Cc2ccccc2)CCO1", "proton_affinity_kj_per_mol": 940.0}